Calculated heats of reaction (gas phase, 298.15 K, ±3 kJ/mol)

reaction: reaction enthalpy (kJ/mol); ΔG (kJ/mol)
- COC(=O)c1ccc(C=O)s1 + C (methane) ⇌ C=O (formaldehyde) + COC(=O)c1ccc(C)s1: 48; 40
- COC(=O)c1ccc(C=O)s1 + O[N+](=O)[O-] (nitric acid) ⇌ COC(=O)c1sc(C=O)cc1[N+](=O)[O-] + O (water): -85; -79
- O=CCC(O)C(O)c1ccncc1 + ClCl (chlorine) ⇌ O=CCC(O)C(O)c1ccnc(Cl)c1 + Cl (hydrogen chloride): -121; -119
- O=CCC(O)C(O)c1ccncc1 ⇌ O=CCC(O)=Cc1ccncc1 + O (water): 28; -22
- C#Cc1cc2cccc(C(C)=O)c2[nH]1 + [H][H] (hydrogen) ⇌ C=Cc1cc2cccc(C(C)=O)c2[nH]1: -181; -144
- C#Cc1cc2cccc(C(C)=O)c2[nH]1 + O (water) ⇌ C#Cc1cc2cccc(C(C)(O)O)c2[nH]1: 0; 50
- CSc1ccon1 + O[N+](=O)[O-] (nitric acid) ⇌ CSc1cc([N+](=O)[O-])on1 + O (water): -87; -82
- CSc1ccon1 + OO (hydrogen peroxide) ⇌ CS(=O)c1ccon1 + O (water): -192; -187
- CN(Cc1ccco1)C(=O)CC1CO1 + ClCl (chlorine) ⇌ O=C(CC1CO1)N(CCl)Cc1ccco1 + Cl (hydrogen chloride): -127; -125
- CN(Cc1ccco1)C(=O)CC1CO1 + O[N+](=O)[O-] (nitric acid) ⇌ CN(Cc1ccc([N+](=O)[O-])o1)C(=O)CC1CO1 + O (water): -108; -104
- CC(=O)N(C)Cc1ccc([N+](=O)[O-])cc1 + O[N+](=O)[O-] (nitric acid) ⇌ CC(=O)N(C)Cc1ccc([N+](=O)[O-])cc1[N+](=O)[O-] + O (water): -107; -97
- CC(=O)N(C)Cc1ccc([N+](=O)[O-])cc1 + O (water) ⇌ CC(=O)O (acetic acid) + CNCc1ccc([N+](=O)[O-])cc1: 23; 15
- CCC#CCC(F)(F)F + C (methane) ⇌ CC#CCC + CC(F)(F)F: -4; -11
- CCC#CCC(F)(F)F + ClCl (chlorine) ⇌ CCC#CC(Cl)C(F)(F)F + Cl (hydrogen chloride): -92; -90
- C=CC(S)S(C)=O + Br (hydrogen bromide) ⇌ CS(=O)C(S)CCBr: -76; -31
- C=CC(S)S(C)=O + Br (hydrogen bromide) ⇌ CC(Br)C(S)S(C)=O: -79; -32